**Calculated reaction thermochemistry (gas phase, 298.15 K, ±0.02 eV)**

{"reaction": "CSC(C)CC=O + C#N (hydrogen cyanide) = CSC(C)CC(O)C#N", "type": "addition of hydrogen cyanide to the carbonyl group", "heat_of_reaction_ev": -0.595}
{"reaction": "CSC(C)CC=O + CN (methylamine) = CN=CCC(C)SC + O (water)", "type": "imine formation with methylamine", "heat_of_reaction_ev": -0.193}
{"reaction": "CSC(C)CC=O + [H][H] (hydrogen) = CSC(C)CCO", "type": "hydrogenation of the C=O bond", "heat_of_reaction_ev": -0.783}
{"reaction": "CSC(C)CC=O + NO (hydroxylamine) = CSC(C)CC=NO + O (water)", "type": "oxime formation", "heat_of_reaction_ev": -0.551}
{"reaction": "CSC(C)CC=O + CO (methanol) = COC(O)CC(C)SC", "type": "addition of methanol to the carbonyl group", "heat_of_reaction_ev": -0.586}
{"reaction": "CSC(C)CC=O + ClCl (chlorine) = CSC(CCl)CC=O + Cl (hydrogen chloride)", "type": "chlorination of a saturated carbon", "heat_of_reaction_ev": -1.236}
{"reaction": "CSC(C)CC=O + C (methane) = CCC=O (propanal) + CCSC", "type": "exchange of groups with methane", "heat_of_reaction_ev": 0.167}
{"reaction": "CSC(C)CC=O + O (water) = CSC(C)CC(O)O", "type": "hydration of the carbonyl group", "heat_of_reaction_ev": -0.380}